Binding of pairs of molecules (computed, isolated molecules, best geometry found, against the relaxed molecules far apart, ±0.1 kcal/mol):

| pair | energy gained on contact (kcal/mol) |
| --- | --- |
| [SiH3]C1C=CC=C1 with CNC(C)=O | 5.1 |